**Dissociation curves (computed, isolated molecules, molecules kept rigid in the shapes that they have in contact, zero with the same shapes far apart, from a machine-learned potential, ±0.1 kcal/mol)**

toluene (Cc1ccccc1) and bromine (BrBr), C···Br

distance (Å): energy (kcal/mol)
2.62: -1.9
2.82: -4.2
3.02: -4.8
3.22: -4.5
3.42: -3.9
3.72: -3.0
4.02: -2.2
4.52: -1.3
5.02: -0.8
6.02: -0.3
7.02: -0.1
9.02: 0.0

acetylene (C#C) and fluorine (FF), C···F

2.63: -0.3
2.83: -0.9
3.03: -1.0
3.23: -0.9
3.43: -0.8
3.73: -0.6
4.03: -0.4
4.53: -0.2
5.03: -0.1
6.03: 0.0
7.03: 0.0
9.03: 0.0

acetonitrile (CC#N) and ethylene oxide (C1CO1), C···O

2.68: -2.9
2.88: -4.9
3.08: -5.3
3.28: -5.1
3.48: -4.5
3.78: -3.6
4.08: -2.8
4.58: -1.9
5.08: -1.3
6.08: -0.6
7.08: -0.4
9.08: -0.2

C=C(C)CCF and furan (c1ccoc1), C···C

3.11: -1.7
3.31: -3.4
3.51: -3.7
3.71: -3.5
3.91: -3.1
4.21: -2.4
4.51: -1.8
5.01: -1.1
5.51: -0.7
6.51: -0.3
7.51: -0.2
9.51: -0.1

phenol (Oc1ccccc1) and bromine (BrBr), C···Br

2.64: -1.7
2.84: -3.8
3.04: -4.4
3.24: -4.1
3.44: -3.6
3.74: -2.7
4.04: -2.0
4.54: -1.2
5.04: -0.7
6.04: -0.3
7.04: -0.1
9.04: 0.0

O=C(F)C[SiH3] and tetrahydrofuran (C1CCOC1), Si···O

2.48: -5.3
2.68: -7.7
2.88: -8.3
3.08: -7.9
3.28: -7.0
3.58: -5.5
3.88: -4.2
4.38: -2.4
4.88: -1.3
5.88: -0.3
6.88: 0.0
8.88: 0.1